Bonds broken and formed (computed, gas phase, 298.15 K, bond dissociation enthalpies in kJ/mol, ±2 kJ/mol)

CS(=O)(=O)c1cncc(C(=O)O)c1 + methane, C → Cc1cncc(S(C)(=O)=O)c1 + formic acid, O=CO; broken C-C in CS(=O)(=O)c1cncc(C(=O)O)c1 442.9, C-H in methane, C 438.0; formed C-C in Cc1cncc(S(C)(=O)=O)c1 438.9, C-H in formic acid, O=CO 411.6; ΔH 880.9 - 850.5 = 30.4 kJ/mol

CS(=O)(=O)N1CC([N+](=O)[O-])CC1=O + methane, C → nitromethane, C[N+](=O)[O-] + CS(=O)(=O)N1CCCC1=O; broken N-C in CS(=O)(=O)N1CC([N+](=O)[O-])CC1=O 241.6, C-H in methane, C 438.0; formed N-C in nitromethane, C[N+](=O)[O-] 253.2, C-H in CS(=O)(=O)N1CCCC1=O 412.8; ΔH 679.6 - 666.0 = 13.6 kJ/mol

COC(=O)CS(=O)(=O)NCBr + hydrogen, [H][H] → CNS(=O)(=O)CC(=O)OC + hydrogen bromide, Br; broken C-Br in COC(=O)CS(=O)(=O)NCBr 282.0, H-H in hydrogen, [H][H] 435.4; formed C-H in CNS(=O)(=O)CC(=O)OC 401.1, Br-H in hydrogen bromide, Br 364.7; ΔH 717.4 - 765.8 = -48.4 kJ/mol

NCCC(=O)Cl + methane, C → ethylamine, CCN + acetyl chloride, CC(=O)Cl; broken C-C in NCCC(=O)Cl 333.0, C-H in methane, C 438.0; formed C-C in ethylamine, CCN 345.1, C-H in acetyl chloride, CC(=O)Cl 409.8; ΔH 771.0 - 754.9 = 16.1 kJ/mol